**Electron affinities of radicals (calculated, isolated molecules, 298.15 K, from a machine-learned potential, ±0.5 kcal/mol)**

radical: anion, electron affinity (kcal/mol)
C=CCCC[CH]C(N)=O: C=CCCC[CH-]C(N)=O, 34.8
C=CCCCCC([NH])=O: C=CCCCCC([NH-])=O, 67.5
[CH2]C(=O)NC1CCCCC1S(C)(=O)=O: [CH2-]C(=O)NC1CCCCC1S(C)(=O)=O, 48.5
CC(=O)[N]C1CCCCC1S(C)(=O)=O: CC(=O)[N-]C1CCCCC1S(C)(=O)=O, 74.3
CC(=O)NC1CCCC[C]1S(C)(=O)=O: CC(=O)NC1CCCC[C-]1S(C)(=O)=O, 51.9
[CH2]S(=O)(=O)C1CCCCC1NC(C)=O: [CH2-]S(=O)(=O)C1CCCCC1NC(C)=O, 61.9
[C]#Cc1ccc(Cl)s1: [C-]#Cc1ccc(Cl)s1, 76.1
Cc1nnc(C=N[O])[nH]1: Cc1nnc(C=N[O-])[nH]1, 52.8
CC1CCC([NH])CC1: CC1CCC([NH-])CC1, 19.8
[O]N1CCN([N+](=O)[O-])CC1: O=[N+]([O-])N1CCN([O-])CC1, 28.0